Bond dissociation enthalpy by substituent, computed (gas phase, 298.15 K, ±0.5 kcal/mol):

| substituent | molecule | product | bond dissociation enthalpy (kcal/mol) |
| --- | --- | --- | --- |
| hydroxy | COC(=O)CC(O)CO | [CH2]C(=O)OC + O[CH]CO | 85.4 |
| mercapto | COC(=O)CC(O)CS | [CH2]C(=O)OC + O[CH]CS | 83.4 |
| ethynyl | C#CCC(O)CC(=O)OC | C#CC[CH]O + [CH2]C(=O)OC | 86.0 |
| nitro | COC(=O)CC(O)C[N+](=O)[O-] | [CH2]C(=O)OC + O=[N+]([O-])C[CH]O | 82.8 |
| acetamido | COC(=O)CC(O)CNC(C)=O | [CH2]C(=O)OC + CC(=O)NC[CH]O | 83.0 |